Tautomeric equilibria (computed, isolated molecules, 298.15 K, ±0.3 to 0.9 kcal/mol)

tautomer A	tautomer B	ΔH (A to B) (kcal/mol)	ΔG (A to B) (kcal/mol)
C#Cc1ccc(C(N)=O)cn1	C#Cc1ccc(C(=N)O)cn1	11.6	11.9
CC(=O)C(C)CCl	CC(O)=C(C)CCl	10.2	10.2
CC(=O)C(C)CCl	C=C(O)C(C)CCl	11.4	11.8
O=C(C[N+](=O)[O-])NCO	O=C(C=[N+]([O-])O)NCO	6.3	7.1
O=C(C[N+](=O)[O-])NCO	O=[N+]([O-])C=C(O)NCO	9.2	9.9
O=C(C[N+](=O)[O-])NCO	O=[N+]([O-])CC(O)=NCO	14.6	14.6
O=C(C[N+](=O)[O-])NCO	[O-][N+](O)=C=C(O)NCO	58.3	58.8
NNc1nsc(F)n1	NN=c1nc(F)s[nH]1	17.8	17.5
O=C1NCC1O	O=C1CNC1O	14.9	15.2
O=C1NCC1O	OC1=C(O)NC1	31.9	31.9
O=C1NCC1O	OC1=NCC1O	16.0	16.4
O=C1NCC1O	OC1=CNC1O	31.4	31.6
COCCC(=S)OC	COCC=C(S)OC	14.4	13.7
COc1cccc(OC(C)=O)n1	C=C(O)Oc1cccc(OC)n1	21.7	22.8
CS(=O)(=O)CC(N)C[N+](=O)[O-]	CS(=O)(=O)CC(N)C=[N+]([O-])O	10.1	10.0
CC(C)CNC(=O)OCCN	CC(C)CN=C(O)OCCN	19.5	19.7
CC(=O)N(C)CC(C)C	C=C(O)N(C)CC(C)C	24.2	24.8
CCOc1cccc(NC(=O)NC2CCCC3CCCC32)c1	CCOc1cccc(N=C(O)NC2CCCC3CCCC32)c1	14.9	15.6
CCOc1cccc(NC(=O)NC2CCCC3CCCC32)c1	CCOc1cccc(NC(O)=NC2CCCC3CCCC32)c1	19.2	19.8
Nc1ccc(-c2c[nH]c(=O)nc2N)cc1	Nc1ccc(-c2cnc(O)nc2N)cc1	-0.8	-0.6
Nc1ccc(-c2c[nH]c(=O)nc2N)cc1	N=c1nc(O)[nH]cc1-c1ccc(N)cc1	17.0	17.0
Nc1ccc(-c2c[nH]c(=O)nc2N)cc1	Nc1ccc(-c2cnc(=O)[nH]c2N)cc1	6.9	6.9
Nc1ccc(-c2c[nH]c(=O)nc2N)cc1	N=c1[nH]c(O)ncc1-c1ccc(N)cc1	11.9	12.2